Calculated electron affinities of radicals (isolated molecules, 298.15 K, ±0.5 kcal/mol)

| radical | anion | electron affinity (kcal/mol) |
| --- | --- | --- |
| [O]Cc1cncc(-c2ccccc2)c1 | [O-]Cc1cncc(-c2ccccc2)c1 | 56.4 |
| [O]Cc1cncc(C(F)(F)F)c1 | [O-]Cc1cncc(C(F)(F)F)c1 | 61.7 |
| [O]Cc1cncc(CO)c1 | [O-]Cc1cncc(CO)c1 | 57.8 |
| [O]Cc1cncc(Cc2ccccc2)c1 | [O-]Cc1cncc(Cc2ccccc2)c1 | 55.6 |
| [O]Cc1cncc(O)c1 | [O-]Cc1cncc(O)c1 | 56.9 |
| [O]c1cncc(CO)c1 | [O-]c1cncc(CO)c1 | 63.1 |
| [O]Cc1cncc(S)c1 | [O-]Cc1cncc(S)c1 | 58.0 |
| OCc1cncc([S])c1 | OCc1cncc([S-])c1 | 63.6 |
| [O]c1cncc(C(F)(F)F)c1 | [O-]c1cncc(C(F)(F)F)c1 | 70.6 |
| [S]c1cncc(-c2ccccc2)c1 | [S-]c1cncc(-c2ccccc2)c1 | 62.2 |